Bond lengths and angles, computed (gas phase, atoms numbered as in the SMILES, hydrogens last)

C=CN1CN[C@@H](CCO)[C@H](NC(C)=O)C1

bond	length (Å)
C1=C2	1.340
C2-N3	1.387
N3-C4	1.478
C4-N5	1.439
N5-C6	1.469
C6-C7	1.522
C7-C8	1.524
C8-O9	1.412
C6-C10	1.556
C10-N11	1.456
N11-C12	1.347
C12-C13	1.506
C12=O14	1.228
C10-C15	1.516
C15-N3	1.454
C1-H16	1.079
C1-H17	1.078
C2-H18	1.083
C4-H19	1.092
C4-H20	1.088
N5-H21	1.014
C6-H22	1.093
C7-H23	1.093
C7-H24	1.095
C8-H25	1.095
C8-H26	1.090
O9-H27	0.969
C10-H28	1.088
N11-H29	1.006
C13-H30	1.087
C13-H31	1.087
C13-H32	1.088
C15-H33	1.091
C15-H34	1.098

angle	value (degrees)
C1-C2-N3	126.9
C2-N3-C4	117.0
C2-N3-C15	116.1
C4-N3-C15	113.6
N3-C4-N5	113.5
C4-N5-C6	111.8
N5-C6-C7	108.9
N5-C6-C10	111.7
C7-C6-C10	112.4
C6-C7-C8	114.8
C7-C8-O9	114.1
C6-C10-N11	112.4
C6-C10-C15	110.0
N11-C10-C15	108.0

CP(C)(=O)[C@@H]1CCC[C@@H](C=O)C1

bond	length (Å)
C1-P2	1.803
P2-C3	1.804
P2=O4	1.479
P2-C5	1.817
C5-C6	1.532
C6-C7	1.525
C7-C8	1.524
C8-C9	1.532
C9-C10	1.508
C10=O11	1.208
C9-C12	1.524
C12-C5	1.534
C1-H13	1.089
C1-H14	1.088
C1-H15	1.090
C3-H16	1.090
C3-H17	1.088
C3-H18	1.089
C5-H19	1.095
C6-H20	1.091
C6-H21	1.093
C7-H22	1.090
C7-H23	1.095
C8-H24	1.092
C8-H25	1.092
C9-H26	1.097
C10-H27	1.108
C12-H28	1.092
C12-H29	1.090

angle	value (degrees)
C1-P2-C3	104.0
C1-P2-O4	114.0
C1-P2-C5	105.2
C3-P2-O4	113.8
C3-P2-C5	105.4
O4-P2-C5	113.5
P2-C5-C6	110.6
P2-C5-C12	109.6
C6-C5-C12	110.7
C5-C6-C7	111.0
C6-C7-C8	111.1
C7-C8-C9	111.2
C8-C9-C10	109.8
C8-C9-C12	112.2

COc1ccc(C(O)(O)CCO)cc1

bond	length (Å)
C1-O2	1.414
O2-C3	1.360
C3:C4	1.390
C4:C5	1.396
C5:C6	1.387
C6-C7	1.515
C7-O8	1.400
C7-O9	1.419
C7-C10	1.530
C10-C11	1.513
C11-O12	1.434
C6:C13	1.399
C13:C14	1.382
C14:C3	1.397
C1-H15	1.085
C1-H16	1.091
C1-H17	1.091
C4-H18	1.079
C5-H19	1.079
O8-H20	0.967
O9-H21	0.961
C10-H22	1.090
C10-H23	1.090
C11-H24	1.090
C11-H25	1.092
O12-H26	0.958
C13-H27	1.081
C14-H28	1.081

angle	value (degrees)
C1-O2-C3	116.8
O2-C3-C4	124.5
O2-C3-C14	115.7
C4-C3-C14	119.8
C3-C4-C5	119.6
C4-C5-C6	121.1
C5-C6-C7	121.6
C5-C6-C13	118.6
C7-C6-C13	119.8
C6-C7-O8	107.7
C6-C7-O9	110.6
C6-C7-C10	110.9
O8-C7-O9	110.5
O8-C7-C10	111.8

NC(=O)CNCF

bond	length (Å)
N1-C2	1.353
C2=O3	1.215
C2-C4	1.520
C4-N5	1.457
N5-C6	1.410
C6-F7	1.402
N1-H8	1.003
N1-H9	1.003
C4-H10	1.091
C4-H11	1.090
N5-H12	1.011
C6-H13	1.088
C6-H14	1.087

angle	value (degrees)
N1-C2-O3	123.9
N1-C2-C4	115.2
O3-C2-C4	120.9
C2-C4-N5	113.5
C4-N5-C6	114.9
N5-C6-F7	112.7

O=C(O)NCc1ccccc1S(=O)(=O)CC(=O)C(F)F

bond	length (Å)
O1=C2	1.212
C2-O3	1.352
C2-N4	1.351
N4-C5	1.446
C5-C6	1.515
C6:C7	1.394
C7:C8	1.391
C8:C9	1.389
C9:C10	1.388
C10:C11	1.393
C11-S12	1.763
S12=O13	1.428
S12=O14	1.440
S12-C15	1.792
C15-C16	1.518
C16=O17	1.200
C16-C18	1.537
C18-F19	1.362
C18-F20	1.340
C11:C6	1.404
O3-H21	0.963
N4-H22	1.006
C5-H23	1.086
C5-H24	1.087
C7-H25	1.081
C8-H26	1.081
C9-H27	1.080
C10-H28	1.080
C15-H29	1.087
C15-H30	1.088
C18-H31	1.088

angle	value (degrees)
O1-C2-O3	123.3
O1-C2-N4	125.6
O3-C2-N4	111.1
C2-N4-C5	119.7
N4-C5-C6	112.6
C5-C6-C7	118.2
C5-C6-C11	124.5
C7-C6-C11	117.2
C6-C7-C8	121.4
C7-C8-C9	120.4
C8-C9-C10	119.6
C9-C10-C11	119.6
C10-C11-S12	115.9
C10-C11-C6	121.8

CN(C)C1=CCC[C@@H]1S(C)(=O)=O

bond	length (Å)
C1-N2	1.447
N2-C3	1.456
N2-C4	1.385
C4=C5	1.348
C5-C6	1.501
C6-C7	1.537
C7-C8	1.535
C8-S9	1.806
S9-C10	1.766
S9=O11	1.436
S9=O12	1.436
C8-C4	1.513
C1-H13	1.087
C1-H14	1.098
C1-H15	1.089
C3-H16	1.085
C3-H17	1.097
C3-H18	1.087
C5-H19	1.079
C6-H20	1.090
C6-H21	1.095
C7-H22	1.087
C7-H23	1.089
C8-H24	1.091
C10-H25	1.087
C10-H26	1.088
C10-H27	1.086

angle	value (degrees)
C1-N2-C3	113.4
C1-N2-C4	114.8
C3-N2-C4	117.2
N2-C4-C5	127.9
N2-C4-C8	121.3
C5-C4-C8	110.5
C4-C5-C6	112.4
C5-C6-C7	103.2
C6-C7-C8	105.7
C7-C8-S9	113.6
C7-C8-C4	103.9
S9-C8-C4	112.4
C8-S9-C10	105.1
C8-S9-O11	107.5